## Isomers, calculated (isolated molecules, 298.15 K)

### C12H14O (±0.01 eV)

{"isomer": "CC(=O)C/C(C)=C/c1ccccc1", "relative_enthalpy_ev": 0.032}
{"isomer": "CC(=O)C/C(C)=C\\c1ccccc1", "relative_enthalpy_ev": 0.000}

### C4H6N2O2S2 (±0.02 eV)

{"isomer": "CS(=O)(=O)c1csc(N)n1", "relative_enthalpy_ev": 0.101}
{"isomer": "CS(=O)(=O)c1cc(N)sn1", "relative_enthalpy_ev": 0.431}
{"isomer": "Cc1nsc(S(C)(=O)=O)n1", "relative_enthalpy_ev": 0.275}
{"isomer": "Cc1nscc1S(N)(=O)=O", "relative_enthalpy_ev": 0.000}

### C8H7N5O2S (±0.011 eV)

{"isomer": "O/N=C/c1cc(S)nc(Oc2ncn[nH]2)c1", "relative_enthalpy_ev": 0.000}
{"isomer": "O/N=C\\c1cc(S)nc(Oc2ncn[nH]2)c1", "relative_enthalpy_ev": 0.112}

### C9H8ClN (±0.02 eV)

{"isomer": "N[C@@H]1C=C1c1ccc(Cl)cc1", "relative_enthalpy_ev": 0.868}
{"isomer": "Cl[C@@H]1C=C(c2ccncc2)C1", "relative_enthalpy_ev": 0.000}